# Electron affinities of radicals, computed (gas phase, 298.15 K, ±2 kJ/mol)

radical,anion,electron affinity (kJ/mol)
c1cc2c(nn1)=N[N]N=2,c1cc2n[n-]nc2nn1,412